Bond strengths (computed, gas phase, 298.15 K, some bonds left out, ±2 kJ/mol)

COCc1cnc[nH]1:

bond: radicals formed, bond dissociation enthalpy (kJ/mol)
C-O: [CH3] + [O]Cc1cnc[nH]1, 354
C-O: C[O] + [CH2]c1cnc[nH]1, 302
C-C: [CH2]OC + [c]1cnc[nH]1, 453
C-H: [CH2]OCc1cnc[nH]1 + [H], 405
C-H: CO[CH]c1cnc[nH]1 + [H], 354
C-H: COCc1[c]nc[nH]1 + [H], 491
C-H: COCc1cn[c][nH]1 + [H], 488
N-H: COCC1=CN=C[N]1 + [H], 398

N#CC1(C(F)(F)F)CN(C=NO)C(S)(C(=O)O)C1:

C-C: [C]#N + O=C(O)C1(S)C[C](C(F)(F)F)CN1C=NO, 467
C-C: N#C[C]1CN(C=NO)C(S)(C(=O)O)C1 + F[C](F)F, 348
C-F: N#CC1([C](F)F)CN(C=NO)C(S)(C(=O)O)C1 + [F], 530
C-N: N#CC1(C(F)(F)F)C[N]C(S)(C(=O)O)C1 + [CH]=NO, 388
N-O: [N]=CN1CC(C#N)(C(F)(F)F)CC1(S)C(=O)O + [OH], 265
C-S: N#CC1(C(F)(F)F)C[C](C(=O)O)N(C=NO)C1 + [SH], 218
C-C: N#CC1(C(F)(F)F)C[C](S)N(C=NO)C1 + O=[C]O, 319
C-O: N#CC1(C(F)(F)F)CN(C=NO)C(S)([C]=O)C1 + [OH], 452
C-H: N#CC1(C(F)(F)F)[CH]N(C=NO)C(S)(C(=O)O)C1 + [H], 387
C-H: N#CC1(C(F)(F)F)CN([C]=NO)C(S)(C(=O)O)C1 + [H], 446
O-H: N#CC1(C(F)(F)F)CN(C=N[O])C(S)(C(=O)O)C1 + [H], 376
S-H: N#CC1(C(F)(F)F)CN(C=NO)C([S])(C(=O)O)C1 + [H], 371
C-H: N#CC1(C(F)(F)F)[CH]C(S)(C(=O)O)N(C=NO)C1 + [H], 414

C=Cc1ccccc1C(C)(C)C:

C-C: [CH]=C + CC(C)(C)c1[c]cccc1, 455
C-C: C=Cc1[c]cccc1 + C[C](C)C, 385
C-C: C=Cc1ccccc1[C](C)C + [CH3], 312
C-H: [CH]=Cc1ccccc1C(C)(C)C + [H], 468
C-H: C=[C]c1ccccc1C(C)(C)C + [H], 415
C-H: C=Cc1[c]cccc1C(C)(C)C + [H], 468
C-H: C=Cc1c[c]ccc1C(C)(C)C + [H], 472
C-H: C=Cc1cc[c]cc1C(C)(C)C + [H], 471
C-H: C=Cc1ccc[c]c1C(C)(C)C + [H], 460
C-H: [CH2]C(C)(C)c1ccccc1C=C + [H], 418